Geometry and vibrations, computed (gas phase, Å, at the energy minimum):

C/N=C(/CN)CC(F)F, C5H10F2N2

Harmonic vibrations (cm^-1): 54, 64, 88, 117, 147, 190, 217, 263, 334, 349, 442, 462, 557, 570, 660, 800, 882, 919, 943, 1004, 1085, 1099, 1124, 1135, 1149, 1162, 1194, 1209, 1265, 1326, 1382, 1401, 1406, 1432, 1441, 1478, 1482, 1503, 1518, 1681, 1734, 3019, 3021, 3070, 3073, 3095, 3104, 3115, 3129, 3503, 3576
Zero-point energy: 412.5 kJ/mol
Entropy at 298.15 K (vibrations below 60 cm^-1 counted as 60): 423.2 J/(mol K)
Rotational constants (GHz): 2.205, 1.028, 0.798

19
C5H10F2N2
C -0.9840 -1.9480 -0.4590
N -0.9974 -0.7971 0.4213
C -0.0163 0.0082 0.4681
C -0.0806 1.1904 1.4127
N -1.3180 1.3831 2.1343
C 1.2628 -0.0830 -0.3407
C 1.0592 0.4014 -1.7534
F 2.2249 0.3126 -2.4448
F 0.6995 1.7137 -1.7466
H -0.0315 -2.1539 -0.9529
H -1.2711 -2.8251 0.1176
H -1.7475 -1.8068 -1.2239
H 0.1506 2.0918 0.8410
H 0.7420 1.0757 2.1261
H -2.0422 1.6519 1.4808
H -1.6225 0.4898 2.5014
H 1.6410 -1.1027 -0.3831
H 2.0341 0.5440 0.1071
H 0.2971 -0.1461 -2.3060

C/N=C(\CN)CC(F)F, C5H10F2N2

Harmonic vibrations (cm^-1): 40, 48, 71, 78, 118, 244, 262, 276, 330, 351, 414, 474, 554, 592, 694, 792, 845, 888, 963, 1008, 1072, 1086, 1110, 1113, 1150, 1156, 1177, 1225, 1275, 1315, 1346, 1406, 1414, 1424, 1439, 1483, 1491, 1504, 1537, 1662, 1726, 3023, 3045, 3086, 3087, 3096, 3115, 3127, 3150, 3511, 3600
Zero-point energy: 412.7 kJ/mol
Entropy at 298.15 K (vibrations below 60 cm^-1 counted as 60): 427.1 J/(mol K)
Rotational constants (GHz): 2.210, 0.972, 0.809

19
C5H10F2N2
C -1.9171 -0.1110 1.5791
N -0.5751 -0.5515 1.2342
C -0.0484 -0.2237 0.1235
C -0.6470 0.6395 -0.9624
N -0.7756 -0.1501 -2.1873
C 1.3600 -0.7077 -0.1338
C 2.3357 0.1106 0.6670
F 2.2847 1.4179 0.2705
F 3.6056 -0.3154 0.4432
H -2.3388 -0.8231 2.2831
H -2.5918 -0.0276 0.7254
H -1.8705 0.8576 2.0780
H 0.0671 1.4417 -1.1551
H -1.5760 1.1033 -0.6286
H -1.5304 -0.8170 -2.0994
H -0.9972 0.4476 -2.9712
H 1.6157 -0.6298 -1.1885
H 1.4540 -1.7433 0.1844
H 2.1449 0.0821 1.7378

C/N=C(/CN)CF, C4H9FN2

Harmonic vibrations (cm^-1): 69, 79, 103, 175, 203, 230, 272, 349, 472, 541, 599, 768, 844, 952, 1009, 1062, 1090, 1099, 1136, 1166, 1195, 1246, 1282, 1391, 1394, 1400, 1438, 1473, 1489, 1496, 1522, 1681, 1723, 3007, 3045, 3050, 3069, 3086, 3094, 3135, 3501, 3571
Zero-point energy: 355.9 kJ/mol
Entropy at 298.15 K (vibrations below 60 cm^-1 counted as 60): 382.6 J/(mol K)
Rotational constants (GHz): 2.597, 2.448, 1.299

16
C4H9FN2
C -2.0369 0.6240 0.2365
N -0.5962 0.8247 0.3162
C 0.1589 -0.1342 -0.0383
C 1.6629 0.0255 0.0273
N 2.1364 1.3200 0.4691
C -0.3728 -1.4548 -0.5332
F 0.6592 -2.3223 -0.8417
H -2.3653 -0.2271 0.8387
H -2.3613 0.4529 -0.7932
H -2.5394 1.5131 0.6043
H 2.0761 -0.1952 -0.9581
H 2.0596 -0.7507 0.6842
H 1.7033 1.5396 1.3577
H 1.7840 2.0292 -0.1618
H -0.9733 -1.3137 -1.4334
H -0.9952 -1.9310 0.2258